Isomers (computed, gas phase, 298.15 K)

C11H20N2O (±1 kJ/mol):

isomer: ΔH relative to the lowest isomer listed (kJ/mol)
- O/N=C/[C@@]12CCCCNC[C@H]1CCC2: 0.0
- O/N=C/[C@@]12CCCCNC[C@@H]1CCC2: 5.9
- O/N=C\[C@@]12CCCCNC[C@H]1CCC2: 5.4
- O/N=C\[C@@]12CCCCNC[C@@H]1CCC2: 12.7

C14H17N (±3 kJ/mol):

- N#C[C@H]1CC[C@@H](Cc2ccccc2)CC1: 0.0
- C(=C\[C@@H]1C[C@H]1c1ccncc1)/C1CCC1: 237.3
- C=C(C)/C=C/[C@@H]1C[C@@H]1c1ccc(N)cc1: 168.5

C15H18N4O2S (±1.3 kJ/mol):

- Oc1nc(/N=C/[C@@H]2[C@@H]3CCC[C@@H](COc4ccc[nH]4)[C@H]23)ns1: 11.4
- Oc1nc(/N=C/[C@@H]2[C@H]3CCC[C@@H](COc4ccc[nH]4)[C@@H]23)ns1: 0.0
- Oc1nc(/N=C/[C@@H]2[C@H]3CCC[C@H](COc4ccc[nH]4)[C@@H]23)ns1: 2.7

C10H11NO3 (±1 kJ/mol):

- NC(=O)[C@@H]1CC[C@@H](c2ccco2)C1=O: 0.0
- NC(=O)[C@@H]1CC[C@H](c2ccco2)C1=O: 0.9

C16H30N4O3 (±4 kJ/mol):

- C=C[C@@]1(OCN(N)[C@@H]2OC[C@@H](C)C[C@H]2C(N)=O)CCC[C@@H]1NC: 257.0
- CC(=O)N[C@@H]1CCO[C@@H](NCNC(=O)NC2CCCCC2)CC1: 0.0

C10H16F2 (±2 kJ/mol):

- FC(F)[C@@H]1CC[C@@H]2CCCC[C@H]21: 0.0
- C[C@@]12CCC[C@H](C(F)F)[C@@H]1CC2: 71.2

C10H12O3 (±1 kJ/mol):

- C=C/C=C(/C(=O)CC(C)=O)[C@@H]1CO1: 0.0
- C=C/C=C(\C(=O)CC(C)=O)[C@@H]1CO1: 6.4

C10H12N4O6S3 (±4 kJ/mol):

- COC(=O)[C@@H]1C[C@H](S(N)(=O)=O)S[C@@H]1C(=O)Oc1cnnnc1S: 0.0
- NS(=O)(=O)c1ccc(NS(=O)(=O)[C@@H]2COCSC2)c2onnc12: 87.1